Computed reaction thermochemistry (isolated molecules, 298.15 K, ±0.7 kcal/mol)

reaction: type, heat of reaction (kcal/mol), ΔG (kcal/mol)
CS(=O)(=O)C(Cc1ccc(C#N)cc1)=NO + [H][H] (hydrogen) -> CS(=O)(=O)C(Cc1ccc(C#N)cc1)NO: hydrogenation of the C=N bond, -18.7, -10.1
CS(=O)(=O)C(Cc1ccc(C#N)cc1)=NO + C (methane) -> CC(=NO)S(C)(=O)=O + Cc1ccc(C#N)cc1: exchange of groups with methane, 1.6, -2.8
Oc1coc(Br)n1 + ClCl (chlorine) -> Oc1nc(Br)oc1Cl + Cl (hydrogen chloride): chlorination of the aromatic ring, -23.9, -23.6
Oc1coc(Br)n1 + O[N+](=O)[O-] (nitric acid) -> O=[N+]([O-])c1oc(Br)nc1O + O (water): nitration of the aromatic ring with nitric acid, -25.7, -23.9